**Electron affinities of radicals, computed (gas phase, 298.15 K, ±2 kJ/mol)**

radical: anion, electron affinity (kJ/mol)
- [CH2]C(=O)OCC(C)(C)c1ccccc1: [CH2-]C(=O)OCC(C)(C)c1ccccc1, 189